Computed electron affinities of radicals (isolated molecules, 298.15 K, ±2 kJ/mol)

| radical | anion | electron affinity (kJ/mol) |
| --- | --- | --- |
| CSc1nc(C[NH])cs1 | CSc1nc(C[NH-])cs1 | 109.7 |
| C[C](C#N)CC(C)C | C[C-](C#N)CC(C)C | 116.9 |
| CC(C)(C)CS[CH]C#N | CC(C)(C)CS[CH-]C#N | 170.7 |
| [CH2]C(=O)n1cnnc1 | [CH2-]C(=O)n1cnnc1 | 280.3 |
| [C]#CCC1C=COC=C1 | [C-]#CCC1C=COC=C1 | 293.9 |
| [O]B(O)C=CC(F)(F)F | [O-]B(O)C=CC(F)(F)F | 348.4 |